Conformers (computed, isolated molecules, atoms numbered as in the SMILES, hydrogens last, ±0.4 kJ/mol)

C[C@H]1CN[C@H]2CCCC(OC(F)(F)F)(OC(F)(F)F)[C@H]12:

| conformer | shape | energy above the lowest (kJ/mol) |
| --- | --- | --- |
| 1 | C8-C9-O10-C11 49°; C9-O10-C11-F12 -81°; C8-C9-O15-C16 33°; C9-O15-C16-F17 170°; N4 on C5 equatorial; O10 on C9 axial; O15 on C9 equatorial; C2 on C20 equatorial | 0.00 |
| 2 | C8-C9-O10-C11 -177°; C9-O10-C11-F12 78°; C8-C9-O15-C16 -44°; C9-O15-C16-F17 -166°; N4 on C5 equatorial; O10 on C9 axial; O15 on C9 equatorial; C2 on C20 equatorial | 1.73 |
| 3 | C8-C9-O10-C11 -45°; C9-O10-C11-F12 -166°; C8-C9-O15-C16 -177°; C9-O15-C16-F17 78°; N4 on C5 equatorial; O10 on C9 equatorial; O15 on C9 axial; C2 on C20 equatorial | 3.95 |
| 4 | C8-C9-O10-C11 23°; C9-O10-C11-F12 163°; C8-C9-O15-C16 -68°; C9-O15-C16-F17 52°; N4 on C5 equatorial; O10 on C9 axial; O15 on C9 equatorial; C2 on C20 equatorial | 9.53 |
| 5 | C8-C9-O10-C11 -176°; C9-O10-C11-F12 -152°; C8-C9-O15-C16 34°; C9-O15-C16-F17 50°; N4 on C5 equatorial; O10 on C9 axial; O15 on C9 equatorial; C2 on C20 equatorial | 13.20 |

C[C@H]1CN[C@@H]2CCCC(OC(F)(F)F)(OC(F)(F)F)[C@H]12:

| conformer | shape | energy above the lowest (kJ/mol) |
| --- | --- | --- |
| 1 | C8-C9-O10-C11 42°; C9-O10-C11-F12 47°; C8-C9-O15-C16 171°; C9-O15-C16-F17 161°; N4 on C5 equatorial; O10 on C9 equatorial; O15 on C9 axial; C2 on C20 axial | 0.00 |
| 2 | C8-C9-O10-C11 171°; C9-O10-C11-F12 42°; C8-C9-O15-C16 43°; C9-O15-C16-F17 47°; N4 on C5 equatorial; O10 on C9 axial; O15 on C9 equatorial; C2 on C20 axial | 2.25 |
| 3 | C8-C9-O10-C11 83°; C9-O10-C11-F12 -158°; C8-C9-O15-C16 32°; C9-O15-C16-F17 -70°; N4 on C5 axial; O10 on C9 axial; O15 on C9 equatorial; C2 on C20 equatorial | 7.72 |
| 4 | C8-C9-O10-C11 81°; C9-O10-C11-F12 -161°; C8-C9-O15-C16 84°; C9-O15-C16-F17 -164°; N4 on C5 axial; O10 on C9 axial; O15 on C9 equatorial; C2 on C20 equatorial | 11.50 |
| 5 | C8-C9-O10-C11 162°; C9-O10-C11-F12 -83°; C8-C9-O15-C16 -37°; C9-O15-C16-F17 -40° | 13.46 |

C[C@H]1CN[C@@H]2CCCC[C@H]12:

| conformer | shape | energy above the lowest (kJ/mol) |
| --- | --- | --- |
| 1 | N4 on C5 axial; C2 on C10 equatorial | 0.00 |
| 2 | N4 on C5 equatorial; C2 on C10 axial | 2.97 |
| 3 | differs in other angles | 11.41 |

C[C@H]1CN[C@H]2CCSC[C@]12C(F)F:

| conformer | shape | energy above the lowest (kJ/mol) |
| --- | --- | --- |
| 1 | C9-C10-C11-F12 -175°; N4 on C5 equatorial; C11 on C10 axial; C2 on C10 equatorial | 0.00 |
| 2 | C9-C10-C11-F12 -169°; N4 on C5 equatorial; C11 on C10 axial; C2 on C10 equatorial | 6.63 |
| 3 | C9-C10-C11-F12 72°; N4 on C5 equatorial; C11 on C10 axial; C2 on C10 equatorial | 13.15 |
| 4 | C9-C10-C11-F12 67°; N4 on C5 equatorial; C11 on C10 axial; C2 on C10 equatorial | 17.70 |
| 5 | C9-C10-C11-F12 -169°; N4 on C5 equatorial; C11 on C10 axial; C2 on C10 equatorial | 25.94 |

C[C@H]1CN[C@H]2CCSC[C@@]12C(F)F:

| conformer | shape | energy above the lowest (kJ/mol) |
| --- | --- | --- |
| 1 | C9-C10-C11-F12 60°; N4 on C5 axial; C11 on C10 axial; C2 on C10 equatorial | 0.00 |
| 2 | C9-C10-C11-F12 66° | 7.85 |
| 3 | C9-C10-C11-F12 59° | 11.26 |
| 4 | C9-C10-C11-F12 -70°; N4 on C5 axial; C11 on C10 axial; C2 on C10 equatorial | 11.97 |
| 5 | C9-C10-C11-F12 -58° | 14.53 |

C[C@H]1CN[C@@H]2CCSC[C@]12C(F)F:

| conformer | shape | energy above the lowest (kJ/mol) |
| --- | --- | --- |
| 1 | C9-C10-C11-F12 -69°; N4 on C5 axial; C11 on C10 axial; C2 on C10 equatorial | 0.00 |
| 2 | C9-C10-C11-F12 67°; N4 on C5 equatorial; C11 on C10 equatorial; C2 on C10 axial | 0.62 |
| 3 | C9-C10-C11-F12 -55° | 5.30 |
| 4 | C9-C10-C11-F12 -51° | 5.33 |
| 5 | C9-C10-C11-F12 65°; N4 on C5 axial; C11 on C10 axial; C2 on C10 equatorial | 11.24 |